## Vibrations, computed (gas phase, harmonic)

### CCBOC(F)(F)F, C3H6BF3O

Vibrational wavenumbers, cm⁻¹: 41, 95, 112, 122, 213, 232, 428, 441, 486, 581, 619, 646, 692, 839, 872, 905, 988, 1038, 1097, 1138, 1240, 1261, 1268, 1308, 1313, 1374, 1426, 1440, 1512, 1514, 2650, 3011, 3039, 3048, 3122, 3123
Zero-point energy: 258.6 kJ/mol
Entropy at 298.15 K (vibrations below 60 cm^-1 counted as 60): 385.9 J/(mol K)
Rotational constants (GHz): 4.072, 1.099, 1.031

### CC(=O)N[C@@H]1CCC(=O)[C@@H](C)C1, C9H15NO2

Vibrational wavenumbers, cm⁻¹: 47, 55, 63, 85, 103, 184, 204, 213, 278, 292, 333, 348, 374, 431, 445, 479, 564, 618, 630, 649, 719, 753, 840, 854, 884, 958, 970, 982, 984, 1020, 1059, 1062, 1072, 1113, 1151, 1152, 1168, 1179, 1244, 1269, 1280, 1317, 1338, 1353, 1358, 1379, 1399, 1401, 1412, 1420, 1478, 1479, 1488, 1495, 1497, 1503, 1505, 1539, 1746, 1774, 2997, 3033, 3038, 3046, 3047, 3056, 3069, 3080, 3118, 3122, 3126, 3137, 3137, 3154, 3653
Zero-point energy: 614.9 kJ/mol
Entropy at 298.15 K (vibrations below 60 cm^-1 counted as 60): 468.6 J/(mol K)
Rotational constants (GHz): 1.847, 0.530, 0.481

### CC(=O)N[C@@H]1CCC(=O)[C@H](C)C1, C9H15NO2

Vibrational wavenumbers, cm⁻¹: 46, 52, 63, 84, 105, 158, 209, 241, 255, 280, 326, 374, 380, 396, 449, 472, 520, 577, 626, 662, 714, 740, 831, 892, 908, 932, 978, 994, 1002, 1020, 1060, 1083, 1088, 1140, 1144, 1160, 1174, 1203, 1246, 1262, 1285, 1302, 1332, 1349, 1355, 1379, 1399, 1404, 1417, 1420, 1479, 1479, 1492, 1495, 1497, 1503, 1509, 1545, 1744, 1774, 3001, 3012, 3026, 3037, 3046, 3053, 3056, 3077, 3108, 3121, 3124, 3137, 3137, 3153, 3646
Zero-point energy: 614.5 kJ/mol
Entropy at 298.15 K (vibrations below 60 cm^-1 counted as 60): 470.9 J/(mol K)
Rotational constants (GHz): 2.133, 0.468, 0.415